**Electron affinities of radicals (computed, isolated molecules, 298.15 K, from a machine-learned potential, ±0.4 kcal/mol)**

radical,anion,electron affinity (kcal/mol)
CC(C)(O)CC[O],CC(C)(O)CC[O-],60.3
CC(C)([O])CCO,CC(C)([O-])CCO,61.7